Calculated bond lengths and angles of CC#Cc1cnccc1Cl (gas phase, atoms numbered as in the SMILES, hydrogens last):

bond,length (Å)
C1-C2,1.457
C2#C3,1.208
C3-C4,1.424
C4:C5,1.403
C5:N6,1.328
N6:C7,1.337
C7:C8,1.387
C8:C9,1.386
C9-Cl10,1.719
C9:C4,1.397
C1-H11,1.088
C1-H12,1.088
C1-H13,1.088
C5-H14,1.082
C7-H15,1.082
C8-H16,1.079

angle,value (degrees)
C1-C2-C3,179.5
C2-C3-C4,179.3
C3-C4-C5,120.6
C3-C4-C9,122.8
C5-C4-C9,116.6
C4-C5-N6,124.7
C5-N6-C7,117.1
N6-C7-C8,123.8
C7-C8-C9,118.2
C8-C9-Cl10,119.8
C8-C9-C4,119.7
Cl10-C9-C4,120.5